Calculated tautomers (isolated molecules, 298.15 K, machine-learned potential, ±0.4 kcal/mol):

{"tautomer_a": "CCc1nc(S)co1", "tautomer_b": "CC=C1NC(=S)CO1", "delta_h_a_to_b_kcal_per_mol": 7.2, "delta_g_a_to_b_kcal_per_mol": 7.5}
{"tautomer_a": "CCc1nc(S)co1", "tautomer_b": "CC=C1N=C(S)CO1", "delta_h_a_to_b_kcal_per_mol": 12.8, "delta_g_a_to_b_kcal_per_mol": 13.0}
{"tautomer_a": "CCc1nc(S)co1", "tautomer_b": "CC=C1NC(S)=CO1", "delta_h_a_to_b_kcal_per_mol": 24.0, "delta_g_a_to_b_kcal_per_mol": 23.9}
{"tautomer_a": "CCc1nc(S)co1", "tautomer_b": "CCC1=NC(=S)CO1", "delta_h_a_to_b_kcal_per_mol": 2.9, "delta_g_a_to_b_kcal_per_mol": 3.4}
{"tautomer_a": "CCc1nc(SC)co1", "tautomer_b": "CC=C1NC(SC)=CO1", "delta_h_a_to_b_kcal_per_mol": 24.4, "delta_g_a_to_b_kcal_per_mol": 24.1}
{"tautomer_a": "CCc1ncco1", "tautomer_b": "CC=C1NC=CO1", "delta_h_a_to_b_kcal_per_mol": 25.3, "delta_g_a_to_b_kcal_per_mol": 25.1}
{"tautomer_a": "CN(C)c1coc(C(N)=O)n1", "tautomer_b": "CN(C)c1coc(C(=N)O)n1", "delta_h_a_to_b_kcal_per_mol": 12.6, "delta_g_a_to_b_kcal_per_mol": 13.2}